Computed binding of pairs of molecules (isolated molecules, best geometry found, against the relaxed molecules far apart, from a machine-learned potential, ±0.004 eV):

pair: energy gained on contact (eV) | closest contact
FC/C=C/P with formaldehyde, C=O: 0.151 | H···O 2.59 Å
CC[C@@H]1CCO1 with chloromethane, CCl: 0.196 | O···H 2.28 Å
acetic acid, CC(=O)O with nitrogen, N#N: 0.080 | H···N 2.26 Å
NCN1CC1 with formamide, NC=O: 0.456 | N···H 1.95 Å

15
FC/C=C/P and C=O, energy gained on contact 0.151 eV
F 1.898 -0.094 -1.607
C 1.930 -0.002 -0.227
C 0.709 0.678 0.292
C -0.267 1.161 -0.478
P -1.704 2.095 0.117
H 1.999 -1.015 0.174
H 2.830 0.550 0.049
H 0.649 0.747 1.374
H -0.161 1.081 -1.555
H -2.702 1.160 -0.249
H -1.649 1.664 1.461
C -0.892 -2.000 0.157
O 0.009 -2.592 0.698
H -0.980 -1.958 -0.939
H -1.668 -1.474 0.733

21
CC[C@@H]1CCO1 and CCl, energy gained on contact 0.196 eV
C -0.469 2.632 0.276
C 0.804 1.814 0.427
C 0.532 0.334 0.349
C 1.735 -0.609 0.207
C 1.095 -1.019 -1.122
O 0.028 -0.056 -0.959
H -1.173 2.406 1.078
H -0.259 3.700 0.305
H -0.954 2.406 -0.673
H 1.284 2.023 1.387
H 1.518 2.074 -0.358
H -0.177 0.030 1.125
H 1.805 -1.395 0.952
H 2.687 -0.092 0.115
H 0.708 -2.037 -1.149
H 1.675 -0.820 -2.023
C -2.267 -2.219 -0.094
Cl -1.130 -2.868 1.118
H -1.810 -1.344 -0.543
H -2.441 -2.992 -0.834
H -3.190 -1.969 0.415

10
CC(=O)O and N#N, energy gained on contact 0.080 eV
C 0.090 -0.274 1.874
C -0.132 -0.187 0.395
O -0.727 -0.988 -0.277
O 0.426 0.925 -0.124
H -0.344 -1.192 2.252
H 1.156 -0.243 2.085
H -0.367 0.585 2.359
H 0.245 0.906 -1.073
N -0.279 -0.014 -4.223
N -0.068 0.482 -3.268